## Geometry of CC(C)(C)c1ccc(F)cc1/C=C(/B(O)OC(F)F)C(N)=O, C14H17BF3NO3, calculated (isolated molecules, Å, at the energy minimum)

Rotational constants (GHz): 0.352, 0.231, 0.165

39
CC(C)(C)c1ccc(F)cc1/C=C(/B(O)OC(F)F)C(N)=O
C -1.7476 -1.0877 -0.5514
C -0.7461 -1.8791 0.2988
C 0.2809 -2.5750 -0.6049
C -1.5381 -2.9854 1.0005
C -0.0466 -0.9551 1.3044
C -0.1090 -1.2395 2.6725
C 0.4873 -0.4415 3.6424
C 1.1651 0.6846 3.2302
F 1.7526 1.4735 4.1420
C 1.2557 1.0213 1.8960
C 0.6551 0.2131 0.9246
C 0.8541 0.6620 -0.4764
C 0.5604 1.8840 -0.9605
B 1.1150 2.4371 -2.3293
O 1.4476 3.7306 -2.4302
O 1.3424 1.7140 -3.4953
C 0.9081 0.4929 -3.8370
F 1.6704 -0.4803 -3.2712
F -0.3612 0.2675 -3.4198
C -0.1367 2.9100 -0.1187
N -1.2927 2.5350 0.4668
O 0.2943 4.0573 -0.0299
H -2.5077 -0.6297 0.0861
H -1.2712 -0.3131 -1.1473
H -2.2583 -1.7610 -1.2411
H 0.8179 -1.8853 -1.2492
H -0.2308 -3.2888 -1.2520
H 1.0075 -3.1217 -0.0034
H -2.3014 -2.5807 1.6656
H -2.0405 -3.5866 0.2433
H -0.8918 -3.6506 1.5732
H -0.6408 -2.1141 3.0104
H 0.4286 -0.6890 4.6916
H 1.8015 1.9090 1.6075
H 1.3691 -0.0271 -1.1301
H 1.2424 4.1819 -1.5917
H 0.9495 0.3681 -4.9140
H -1.5601 1.5684 0.4939
H -1.7249 3.1810 1.1032